Enthalpies of isomers (calculated, isolated molecules, 298.15 K)

**C12H16O2 (±0.6 kcal/mol)**

isomer: relative enthalpy (kcal/mol)
COC(=O)C[C@H](C)Cc1ccccc1: 2.5
COC(=O)[C@H](C)CCc1ccccc1: 3.0
C=C(C)[C@H](O)Cc1ccc(OC)cc1: 33.7
CC(=O)OC[C@H](C)Cc1ccccc1: 0.0

**C5H8N2O2 (±0.19 kcal/mol)**

N#C/C(CCCO)=N\O: 0.9
N#C/C(CCCO)=N/O: 0.0